Proton affinities of CN(C)CNCBr, calculated (isolated molecules, 298.15 K, machine-learned potential, ±0.019 eV)

ion formed	atom	proton affinity (eV)
C[NH+](C)CNCBr	N	9.954
CN(C)C[NH2+]CBr	N	9.224